## Vibrations, calculated (gas phase, harmonic)

### CC(=O)c1sc([N+](=O)[O-])cc1/C=C/c1nnsn1, C9H6N4O3S2

Frequencies (harmonic, cm-1): 14, 30, 49, 52, 68, 95, 107, 122, 130, 172, 203, 215, 275, 279, 314, 356, 406, 443, 455, 479, 521, 548, 573, 580, 612, 661, 678, 740, 742, 753, 794, 831, 839, 875, 882, 894, 949, 1008, 1022, 1035, 1044, 1064, 1113, 1198, 1240, 1250, 1298, 1321, 1368, 1380, 1396, 1433, 1451, 1474, 1487, 1496, 1571, 1595, 1681, 1741, 3044, 3115, 3169, 3198, 3229, 3247
Zero-point energy: 94.9 kcal/mol
Entropy at 298.15 K (vibrations below 60 cm^-1 counted as 60): 559.0 J/(mol K)
Rotational constants (GHz): 0.589, 0.160, 0.126

### N#CC(=O)/C=C\[C@@H](O)F, C5H4FNO2

Frequencies (harmonic, cm-1): 32, 86, 133, 208, 214, 278, 309, 422, 487, 530, 602, 675, 704, 716, 807, 890, 925, 1003, 1037, 1134, 1181, 1247, 1361, 1396, 1439, 1499, 1674, 1727, 2272, 3122, 3178, 3196, 3671
Zero-point energy: 54.5 kcal/mol
Entropy at 298.15 K (vibrations below 60 cm^-1 counted as 60): 385.0 J/(mol K)
Rotational constants (GHz): 3.685, 0.950, 0.897

### CC(=O)N[C@@H]1[C@@H](C(F)F)c2ccccc2C[C@H]1NN, C13H17F2N3O

Frequencies (harmonic, cm-1): 36, 55, 70, 75, 82, 96, 108, 132, 146, 182, 208, 216, 260, 277, 296, 310, 333, 351, 397, 423, 445, 492, 497, 542, 556, 578, 598, 607, 658, 661, 689, 712, 754, 766, 811, 845, 867, 888, 904, 964, 970, 982, 991, 1000, 1012, 1041, 1055, 1062, 1066, 1099, 1110, 1123, 1148, 1156, 1167, 1175, 1183, 1211, 1228, 1234, 1265, 1279, 1295, 1305, 1320, 1336, 1346, 1348, 1376, 1397, 1401, 1406, 1418, 1425, 1482, 1490, 1494, 1496, 1511, 1532, 1563, 1632, 1656, 1668, 1735, 2968, 3028, 3034, 3057, 3081, 3089, 3142, 3148, 3156, 3170, 3183, 3193, 3206, 3452, 3485, 3542, 3572
Zero-point energy: 186.7 kcal/mol
Entropy at 298.15 K (vibrations below 60 cm^-1 counted as 60): 566.0 J/(mol K)
Rotational constants (GHz): 0.515, 0.303, 0.236

### C[C@@]1(S(=O)(=O)c2cnccn2)CCCS1, C9H12N2O2S2

Frequencies (harmonic, cm-1): 24, 48, 82, 90, 158, 180, 214, 231, 246, 282, 296, 301, 317, 329, 392, 411, 457, 494, 521, 540, 580, 617, 651, 699, 720, 766, 787, 867, 869, 872, 913, 967, 973, 1000, 1027, 1033, 1051, 1063, 1090, 1105, 1141, 1170, 1185, 1191, 1194, 1205, 1218, 1275, 1302, 1313, 1345, 1364, 1377, 1416, 1423, 1484, 1487, 1491, 1492, 1505, 1509, 1573, 1611, 3044, 3051, 3065, 3072, 3099, 3127, 3134, 3145, 3151, 3184, 3200, 3220
Zero-point energy: 131.6 kcal/mol
Entropy at 298.15 K (vibrations below 60 cm^-1 counted as 60): 490.7 J/(mol K)
Rotational constants (GHz): 0.888, 0.401, 0.373

### Cc1cccc(/N=C/C2CCSSCC2)c1C#N, C14H16N2S2

Frequencies (harmonic, cm-1): 23, 36, 44, 71, 98, 105, 120, 148, 154, 175, 210, 214, 249, 268, 282, 313, 335, 365, 414, 434, 451, 477, 486, 520, 534, 548, 570, 603, 629, 661, 670, 683, 757, 802, 805, 814, 842, 884, 913, 942, 957, 976, 997, 1030, 1046, 1056, 1063, 1065, 1095, 1106, 1132, 1156, 1184, 1202, 1220, 1244, 1252, 1265, 1286, 1292, 1311, 1316, 1334, 1342, 1390, 1397, 1410, 1424, 1454, 1465, 1478, 1483, 1492, 1499, 1501, 1509, 1620, 1642, 1713, 2268, 3011, 3016, 3037, 3044, 3045, 3049, 3057, 3070, 3090, 3108, 3110, 3112, 3139, 3186, 3199, 3212
Zero-point energy: 171.3 kcal/mol
Entropy at 298.15 K (vibrations below 60 cm^-1 counted as 60): 567.6 J/(mol K)
Rotational constants (GHz): 0.874, 0.150, 0.135

### O[C@@H]1CCN[C@@H]1CCc1ccn[nH]1, C9H15N3O

Frequencies (harmonic, cm-1): 47, 66, 78, 101, 142, 165, 203, 258, 280, 325, 341, 403, 487, 518, 630, 652, 684, 712, 745, 760, 790, 807, 840, 885, 889, 896, 937, 938, 949, 974, 1012, 1029, 1049, 1056, 1074, 1082, 1117, 1135, 1150, 1183, 1205, 1225, 1241, 1259, 1282, 1306, 1313, 1328, 1348, 1367, 1374, 1378, 1383, 1408, 1424, 1455, 1475, 1488, 1489, 1500, 1506, 1519, 1614, 3020, 3044, 3048, 3054, 3057, 3066, 3098, 3104, 3107, 3125, 3248, 3267, 3493, 3561, 3852
Zero-point energy: 153.6 kcal/mol
Entropy at 298.15 K (vibrations below 60 cm^-1 counted as 60): 454.7 J/(mol K)
Rotational constants (GHz): 1.676, 0.483, 0.419